## Calculated conformers of C=C/C=C\N(C)CCC (isolated molecules, atoms numbered as in the SMILES, hydrogens last, ±0.1 kcal/mol)

conformer	shape	energy above the lowest (kcal/mol)
1	C1-C2-C3-C4 179°; C3-C4-N5-C6 -1°; C4-N5-C7-C8 -94°; N5-C7-C8-C9 61°	0.00
2	C1-C2-C3-C4 -178°; C3-C4-N5-C6 -4°; C4-N5-C7-C8 80°; N5-C7-C8-C9 -179°	0.14
3	C1-C2-C3-C4 177°; C3-C4-N5-C6 159°; C4-N5-C7-C8 75°; N5-C7-C8-C9 -175°	0.40
4	C1-C2-C3-C4 178°; C3-C4-N5-C6 -7°; C4-N5-C7-C8 -72°; N5-C7-C8-C9 -59°	0.84
5	C1-C2-C3-C4 177°; C3-C4-N5-C6 179°; C4-N5-C7-C8 69°; N5-C7-C8-C9 61°	1.69